**Computed isomers (gas phase, 298.15 K, ±0.01 eV)**

**C7H11F3O**

isomer: ΔH relative to the lowest isomer listed (eV)
CC(C)C/C(O)=C/C(F)(F)F: 0.000
CC(C)C/C(O)=C\C(F)(F)F: 0.092

**C10H18N5O4PS2**

CO[C@@]1(CCO)C[C@@H](N(C(=O)Nc2nnsn2)P(C)C)SO1: 0.000
CO[C@@]1(CCO)C[C@H](N(C(=O)Nc2nnsn2)P(C)C)SO1: 0.067

**C6H10BN**

C=C(C)CBCC#N: 0.000
C=C(C)BCCC#N: 0.115
N#CCCBC1CC1: 0.381

**C7H13NO2**

C[C@@H]1CCC[C@@H](C(=O)O)N1: 0.000
C[C@@H]1CCC[C@H](C(=O)O)N1: 0.019

**C11H11F2NO2**

C[C@@H](O)c1cccc([C@H](F)[C@H](O)C#N)c1F: 0.000
C[C@@H](O)c1cccc([C@@H](F)[C@@H](O)C#N)c1F: 0.018
C[C@@H](O)c1cccc([C@H](F)[C@@H](O)C#N)c1F: 0.051
C[C@@H](O)c1cccc([C@@H](F)[C@H](O)C#N)c1F: 0.072

**C8H12Cl2**

C=C[C@@H](CCl)C[C@@H](Cl)C=C: 0.000
C=C[C@@H](CCl)C[C@H](Cl)C=C: 0.008